**Calculated conformers (gas phase, atoms numbered as in the SMILES, hydrogens last, from a machine-learned potential, ±0.1 kcal/mol)**

CSCNCN(C)C:

conformer	shape	energy above the lowest (kcal/mol)
1	C1-S2-C3-N4 -64°; S2-C3-N4-C5 -57°; C3-N4-C5-N6 -175°; N4-C5-N6-C7 70°	0.00
2	C1-S2-C3-N4 64°; S2-C3-N4-C5 75°; C3-N4-C5-N6 55°; N4-C5-N6-C7 -168°	0.37
3	C1-S2-C3-N4 -64°; S2-C3-N4-C5 178°; C3-N4-C5-N6 54°; N4-C5-N6-C7 -172°	0.38
4	C1-S2-C3-N4 -66°; S2-C3-N4-C5 178°; C3-N4-C5-N6 -76°; N4-C5-N6-C7 170°	0.57
5	C1-S2-C3-N4 -66°; S2-C3-N4-C5 -179°; C3-N4-C5-N6 -179°; N4-C5-N6-C7 -169°	1.26

CSCNCO:

conformer	shape	energy above the lowest (kcal/mol)
1	C1-S2-C3-N4 176°; S2-C3-N4-C5 -67°; C3-N4-C5-O6 75°; N4-C5-O6-H15 -65°	0.00
2	C1-S2-C3-N4 -70°; S2-C3-N4-C5 -65°; C3-N4-C5-O6 -76°; N4-C5-O6-H15 -51°	0.50
3	C1-S2-C3-N4 62°; S2-C3-N4-C5 66°; C3-N4-C5-O6 56°; N4-C5-O6-H15 -90°	0.61
4	C1-S2-C3-N4 -68°; S2-C3-N4-C5 177°; C3-N4-C5-O6 -79°; N4-C5-O6-H15 -51°	1.38
5	C1-S2-C3-N4 176°; S2-C3-N4-C5 -72°; C3-N4-C5-O6 -77°; N4-C5-O6-H15 -51°	1.83

CSCNCOC(C)=O:

conformer	shape	energy above the lowest (kcal/mol)
1	C1-S2-C3-N4 -64°; S2-C3-N4-C5 173°; C3-N4-C5-O6 59°; N4-C5-O6-C7 73°; C5-O6-C7-C8 179°	0.00
2	C1-S2-C3-N4 -151°; S2-C3-N4-C5 -72°; C3-N4-C5-O6 63°; N4-C5-O6-C7 71°; C5-O6-C7-C8 -176°	0.70
3	C1-S2-C3-N4 65°; S2-C3-N4-C5 -175°; C3-N4-C5-O6 -62°; N4-C5-O6-C7 180°; C5-O6-C7-C8 -179°	1.43
4	C1-S2-C3-N4 -65°; S2-C3-N4-C5 -72°; C3-N4-C5-O6 -62°; N4-C5-O6-C7 -180°; C5-O6-C7-C8 -180°	1.54
5	C1-S2-C3-N4 102°; S2-C3-N4-C5 -62°; C3-N4-C5-O6 -56°; N4-C5-O6-C7 -71°; C5-O6-C7-C8 179°	1.63

ClCNCBr:

conformer	shape	energy above the lowest (kcal/mol)
1	Cl1-C2-N3-C4 74°; C2-N3-C4-Br5 64°	0.00
2	Cl1-C2-N3-C4 166°; C2-N3-C4-Br5 62°	0.88
3	Cl1-C2-N3-C4 62°; C2-N3-C4-Br5 162°	1.64
4	Cl1-C2-N3-C4 -176°; C2-N3-C4-Br5 81°	6.38
5	Cl1-C2-N3-C4 -174°; C2-N3-C4-Br5 174°	7.74